Reaction enthalpies from bond strengths (calculated, isolated molecules, 298.15 K, bond dissociation enthalpies in kJ/mol, from a machine-learned potential, ±2 kJ/mol)

CCN1CCC(C(C)C)CC1=O + bromine (BrBr) → bromoethane (CCBr) + CC(C)C1CCN(Br)C(=O)C1: ΔH 59.1 kJ/mol
  broken: C-N in CCN1CCC(C(C)C)CC1=O 387.7, Br-Br in bromine (BrBr) 192.5
  formed: C-Br in bromoethane (CCBr) 296.5, N-Br in CC(C)C1CCN(Br)C(=O)C1 224.6